Geometry (calculated, gas phase, Å, at the energy minimum)

CC(C)(C)[C@@H](Cl)CCCF, C8H16ClF:

Rotational constants (GHz): 1.569, 0.615, 0.499

26
CC(C)(C)[C@@H](Cl)CCCF
H 0.224 -1.261 0.831
H 1.409 -0.861 -0.406
H -1.163 -2.440 -0.889
C 1.261 1.862 0.295
C 0.348 -1.051 -0.231
H 0.093 0.321 2.201
H -0.988 3.412 0.574
H 1.393 2.738 0.929
C -0.453 0.195 -0.568
H 1.925 1.081 0.666
H -1.600 0.643 1.806
H -0.835 2.920 -1.116
H 0.338 -4.390 -1.167
H 0.088 -2.129 -2.083
H -1.518 -0.037 -0.529
H 1.725 -3.394 -0.674
Cl -0.157 0.601 -2.308
C -0.091 -2.278 -1.018
C 0.645 -3.521 -0.587
C -1.095 2.576 -0.117
C -0.199 1.421 0.329
C -0.588 1.049 1.764
H -2.144 2.274 -0.122
H -0.560 1.942 2.388
H 1.568 2.124 -0.717
F 0.371 -3.798 0.750

CC(C)(C)[C@@H](Cl)CCCO, C8H17ClO:

Rotational constants (GHz): 1.473, 0.753, 0.623

27
CC(C)(C)[C@@H](Cl)CCCO
H -0.487 2.538 2.231
C -0.678 -1.091 0.297
H 2.200 1.944 0.978
H -1.033 -1.112 1.328
H -1.222 0.939 2.198
H 1.133 3.268 0.498
H -1.102 2.914 -0.238
C -0.352 -2.515 -0.146
H 0.466 1.125 2.691
H -1.490 -0.717 -0.326
C 1.381 2.222 0.318
H -1.274 -3.100 -0.124
H 1.244 -2.150 -1.542
C -0.967 1.841 -0.373
H 0.852 -0.107 -0.843
Cl 1.864 -0.729 1.164
H 1.728 2.130 -0.714
C 0.474 -0.108 0.179
C -0.300 1.488 2.007
C 0.247 -2.599 -1.532
H 0.350 -3.647 -1.823
C 0.149 1.350 0.555
H -0.274 -2.015 -3.321
H -0.717 1.661 -1.421
O -0.618 -1.912 -2.433
H 0.345 -2.977 0.553
H -1.918 1.357 -0.161

CC(C)(C)CC[C@@H](Cl)B(O)O, C7H16BClO2:

Rotational constants (GHz): 1.495, 0.447, 0.381

27
CC(C)(C)CC[C@@H](Cl)B(O)O
H 0.152 2.687 -0.060
C -1.901 -1.553 1.725
O 3.161 3.091 -1.240
H 1.466 -0.039 -0.346
H -1.357 -1.503 2.670
H -0.265 -3.315 0.513
C 1.031 2.051 -0.168
C 0.584 0.604 -0.338
H -2.567 -0.635 -0.780
C -0.971 -1.271 0.547
C -1.771 -1.381 -0.750
B 1.918 2.572 -1.379
H 0.762 -2.222 1.446
H -2.343 -2.546 1.640
H -2.230 -2.367 -0.830
O 1.362 2.472 -2.616
H 0.134 0.542 -1.331
H -2.712 -0.824 1.763
H 0.805 -2.193 -0.320
H 0.072 0.208 1.704
H 3.432 3.102 -0.316
H -1.140 -1.239 -1.628
C 0.152 -2.307 0.545
Cl 1.937 2.259 1.385
H -1.246 0.850 0.742
H 1.943 2.812 -3.299
C -0.406 0.146 0.724

CC(C)(C)CC[C@@H](Cl)[C@H]1CO1, C9H17ClO:

Rotational constants (GHz): 1.610, 0.442, 0.383

28
CC(C)(C)CC[C@@H](Cl)[C@H]1CO1
C 1.627 3.637 0.865
H -2.410 -1.764 0.185
O 0.583 4.465 0.346
H 2.334 3.280 0.125
H -1.397 -2.418 -2.067
H -1.273 -0.100 -1.260
H 0.958 0.632 0.685
H 1.056 -3.172 0.611
H 0.430 2.320 -1.122
C -0.168 2.169 -0.225
H -0.746 0.622 1.122
Cl -1.862 2.528 -0.710
C -0.308 -0.302 -0.790
H -0.503 -3.705 -1.254
H 0.452 -0.188 -1.571
H 2.047 3.961 1.808
H 1.154 -1.556 1.299
H -1.489 -3.076 0.924
C -1.457 -2.022 0.648
C 0.244 3.166 0.812
C -0.299 -1.762 -0.314
H -1.359 -1.444 1.567
C -0.054 0.743 0.287
H 0.357 -2.519 -2.240
C -0.471 -2.654 -1.542
H -0.341 3.155 1.726
H 1.869 -1.887 -0.284
C 1.023 -2.109 0.369